# Reaction thermochemistry, computed (isolated molecules, 298.15 K, ±3 kJ/mol)

| reaction | heat of reaction (kJ/mol) | ΔG (kJ/mol) |
| --- | --- | --- |
| CC(=O)C=CNC(C)=O + O (water) = CC(=O)NC=CC(C)(O)O | 19.2 | 71.0 |
| CC(=O)C=CNC(C)=O + C (methane) = CC (ethane) + CC(=O)C=CNC=O | 40.6 | 40.2 |
| CC(=O)C=CNC(C)=O + CN (methylamine) = CN=C(C)C=CNC(C)=O + O (water) | 23.1 | 25.2 |
| CC(=O)C=CNC(C)=O + ClCl (chlorine) = CC(=O)NC=CC(=O)CCl + Cl (hydrogen chloride) | -103.7 | -100.1 |